## Conformers (computed, isolated molecules, atoms numbered as in the SMILES, hydrogens last, from a machine-learned potential, ±0.4 kJ/mol)

### CN(C)[C@H]1CCC[C@H]2CSCC[C@@H]21

conformer	shape	relative energy (kJ/mol)
1	C1-N2-C4-C5 -57°; N2 on C4 equatorial; C9 on C8 equatorial; C12 on C13 equatorial; C7 on C8 equatorial; C4 on C13 equatorial	0.00
2	C1-N2-C4-C5 142°; N2 on C4 equatorial; C9 on C8 equatorial; C12 on C13 equatorial; C7 on C8 equatorial; C4 on C13 equatorial	10.67
3	C1-N2-C4-C5 -52°	23.61
4	C1-N2-C4-C5 -57°	25.76

### N#Cc1ccc(/C=C(/O)CCN)cc1

conformer	shape	relative energy (kJ/mol)
1	C5-C6-C7-C8 -40°; C7-C8-O9-H18 170°; C7-C8-C10-C11 -133°; C8-C10-C11-N12 -68°; C10-C11-N12-H23 -73°; hydrogen bond O9-H···N12 1.82 Å	0.00
2	C5-C6-C7-C8 -40°; C7-C8-O9-H18 -2°; C7-C8-C10-C11 115°; C8-C10-C11-N12 -62°; C10-C11-N12-H23 -174°	11.79
3	C5-C6-C7-C8 -143°; C7-C8-O9-H18 3°; C7-C8-C10-C11 -110°; C8-C10-C11-N12 -178°; C10-C11-N12-H23 -68°	19.41

### N#Cc1ccc(/C=C(\O)CCN)cc1

conformer	shape	relative energy (kJ/mol)
1	C5-C6-C7-C8 0°; C7-C8-O9-H18 -170°; C7-C8-C10-C11 132°; C8-C10-C11-N12 67°; C10-C11-N12-H23 -167°; hydrogen bond O9-H···N12 1.81 Å	0.00
2	C5-C6-C7-C8 8°; C7-C8-O9-H18 167°; C7-C8-C10-C11 -129°; C8-C10-C11-N12 -67°; C10-C11-N12-H23 166°; hydrogen bond O9-H···N12 1.82 Å	0.16
3	C5-C6-C7-C8 -40°; C7-C8-O9-H18 -6°; C7-C8-C10-C11 108°; C8-C10-C11-N12 -65°; C10-C11-N12-H23 -179°	22.68
4	C5-C6-C7-C8 -41°; C7-C8-O9-H18 -7°; C7-C8-C10-C11 -117°; C8-C10-C11-N12 62°; C10-C11-N12-H23 -59°	24.54

### COC(=O)C[C@H](NS(=O)(=O)c1ccccc1N)C(C)=O

conformer	shape	relative energy (kJ/mol)
1	C1-O2-C3-O4 0°; O2-C3-C5-C6 163°; C3-C5-C6-N7 62°; C5-C6-N7-S8 90°; C6-N7-S8-O9 -35°; hydrogen bond N7-H···O4 2.15 Å; hydrogen bond N17-H···O10 2.07 Å	0.00
2	C1-O2-C3-O4 1°; O2-C3-C5-C6 159°; C3-C5-C6-N7 62°; C5-C6-N7-S8 96°; C6-N7-S8-O9 180°; hydrogen bond N7-H···O4 2.12 Å; hydrogen bond N17-H···O10 1.97 Å	0.12
3	C1-O2-C3-O4 -1°; O2-C3-C5-C6 -142°; C3-C5-C6-N7 63°; C5-C6-N7-S8 94°; C6-N7-S8-O9 -180°; hydrogen bond N7-H···O20 2.06 Å; hydrogen bond N17-H···O9 2.06 Å	1.40
4	C1-O2-C3-O4 2°; O2-C3-C5-C6 -164°; C3-C5-C6-N7 -155°; C5-C6-N7-S8 91°; C6-N7-S8-O9 178°; hydrogen bond N7-H···O20 2.07 Å; hydrogen bond N17-H···O9 2.06 Å	3.86
5	C1-O2-C3-O4 0°; O2-C3-C5-C6 165°; C3-C5-C6-N7 62°; C5-C6-N7-S8 91°; C6-N7-S8-O9 -37°; hydrogen bond N7-H···O4 2.16 Å; hydrogen bond N17-H···O9 1.96 Å	4.68

### ClC[C@H]1CCC=C1c1cccs1

conformer	shape	relative energy (kJ/mol)
1	Cl1-C2-C3-C4 -56°; C6-C7-C8-C9 -166°	0.00
2	Cl1-C2-C3-C4 -63°; C6-C7-C8-C9 -151°	3.84
3	Cl1-C2-C3-C4 -180°; C6-C7-C8-C9 -161°	8.47
4	Cl1-C2-C3-C4 152°; C6-C7-C8-C9 -144°	14.42

### O=[N+]([O-])[C@H](Br)CCS

conformer	shape	relative energy (kJ/mol)
1	O1-N2-C4-Br5 81°; N2-C4-C6-C7 -63°; C4-C6-C7-S8 -62°; C6-C7-S8-H14 -67°	0.00
2	O1-N2-C4-Br5 -105°; N2-C4-C6-C7 -175°; C4-C6-C7-S8 59°; C6-C7-S8-H14 66°	0.32
3	O1-N2-C4-Br5 -107°; N2-C4-C6-C7 -61°; C4-C6-C7-S8 -176°; C6-C7-S8-H14 -67°	2.52
4	O1-N2-C4-Br5 -109°; N2-C4-C6-C7 -60°; C4-C6-C7-S8 -180°; C6-C7-S8-H14 65°	3.55
5	O1-N2-C4-Br5 -98°; N2-C4-C6-C7 -62°; C4-C6-C7-S8 -68°; C6-C7-S8-H14 159°	4.28